Vibrations of O=C/C(Cc1ccc(C(F)(F)F)cc1)=N\O, C10H8F3NO2, calculated (gas phase, harmonic)

Vibrational wavenumbers, cm⁻¹: 6, 24, 43, 45, 101, 128, 160, 213, 251, 257, 278, 326, 349, 380, 407, 417, 432, 498, 501, 554, 584, 602, 637, 645, 664, 745, 774, 816, 840, 856, 869, 935, 978, 992, 1002, 1013, 1039, 1091, 1127, 1176, 1183, 1205, 1208, 1228, 1300, 1326, 1340, 1358, 1360, 1391, 1428, 1451, 1475, 1559, 1632, 1667, 1673, 1738, 3054, 3072, 3129, 3180, 3196, 3205, 3218, 3843
Zero-point energy: 443.6 kJ/mol
Entropy at 298.15 K (vibrations below 60 cm^-1 counted as 60): 507.6 J/(mol K)
Rotational constants (GHz): 1.207, 0.229, 0.216